## Computed conformers of CCO[C@H]1N[C@]2(C=O)N[C@H](C)CC[C@@]2(N)O1 (isolated molecules, atoms numbered as in the SMILES, hydrogens last, ±0.1 kcal/mol)

conformer	shape	ΔE (kcal/mol)
1	C1-C2-O3-C4 -179°; C2-O3-C4-N5 -179°; N5-C6-C7-O8 126°; C13-C14-N15-H34 179°; N5 on C6 equatorial; C7 on C6 axial; C11 on C10 equatorial; N15 on C14 axial; O16 on C14 equatorial	0.00
2	C1-C2-O3-C4 -176°; C2-O3-C4-N5 172°; N5-C6-C7-O8 -99°; C13-C14-N15-H34 170°; N5 on C6 equatorial; C7 on C6 axial; C11 on C10 equatorial; N15 on C14 axial; O16 on C14 equatorial	1.51
3	C1-C2-O3-C4 -86°; C2-O3-C4-N5 166°; N5-C6-C7-O8 -101°; C13-C14-N15-H34 -93°; N5 on C6 equatorial; C7 on C6 axial; C11 on C10 equatorial; N15 on C14 axial; O16 on C14 equatorial; hydrogen bond N15-H···N9 2.27 Å	2.25
4	C1-C2-O3-C4 -86°; C2-O3-C4-N5 167°; N5-C6-C7-O8 -99°; C13-C14-N15-H34 -175°; N5 on C6 equatorial; C7 on C6 axial; C11 on C10 equatorial; N15 on C14 axial; O16 on C14 equatorial	2.81
5	C1-C2-O3-C4 -178°; C2-O3-C4-N5 179°; N5-C6-C7-O8 130°; C13-C14-N15-H34 -34°; N5 on C6 equatorial; C7 on C6 axial; C11 on C10 equatorial; N15 on C14 axial; O16 on C14 equatorial	3.23